**Calculated bonds broken and formed (gas phase, 298.15 K, bond dissociation enthalpies in kJ/mol, ±2 kJ/mol)**

N#CC(N)C(=O)NCO + F → N#CC(N)F + O=CNCO
Broken: C-C in N#CC(N)C(=O)NCO 296, F-H in F 570
Formed: C-F in N#CC(N)F 414, C-H in O=CNCO 398
ΔH = 866 - 812 = 54 kJ/mol

N#CCNC(=O)NCCl + Br → O=C(NBr)NCCl + CC#N
Broken: N-C in N#CCNC(=O)NCCl 340, Br-H in Br 365
Formed: N-Br in O=C(NBr)NCCl 220, C-H in CC#N 403
ΔH = 705 - 623 = 82 kJ/mol